Enthalpies of homolysis, calculated (gas phase, 298.15 K, some bonds left out, ±0.4 kcal/mol)

**CCC(Br)c1ccc(OC)cc1**

bond,radicals formed,enthalpy of homolysis (kcal/mol)
C-C,[CH3] (methyl radical) + [CH2]C(Br)c1ccc(OC)cc1,87.9
C-C,[CH2]C (ethyl radical) + COc1ccc([CH]Br)cc1,77.8
C-Br,CC[CH]c1ccc(OC)cc1 + [Br] (bromine atom),59.7
C-C,CC[CH]Br + COc1cc[c]cc1,102.8
C-O,CCC(Br)c1cc[c]cc1 + C[O] (methoxy radical),102.1
C-O,CCC(Br)c1ccc([O])cc1 + [CH3] (methyl radical),64.6
C-H,[CH2]CC(Br)c1ccc(OC)cc1 + [H] (hydrogen atom),101.6
C-H,C[CH]C(Br)c1ccc(OC)cc1 + [H] (hydrogen atom),95.4
C-H,CC[C](Br)c1ccc(OC)cc1 + [H] (hydrogen atom),87.7
C-H,CCC(Br)c1[c]cc(OC)cc1 + [H] (hydrogen atom),112.5
C-H,CCC(Br)c1c[c]c(OC)cc1 + [H] (hydrogen atom),112.8
C-H,[CH2]Oc1ccc(C(Br)CC)cc1 + [H] (hydrogen atom),97.5

**CCC(N)Br**

bond,radicals formed,enthalpy of homolysis (kcal/mol)
C-C,[CH2]C (ethyl radical) + N[CH]Br,88.4
C-N,CC[CH]Br + [NH2] (amino radical),90.6
C-Br,CC[CH]N + [Br] (bromine atom),70.0
C-H,[CH2]CC(N)Br + [H] (hydrogen atom),101.5
C-H,CC[C](N)Br + [H] (hydrogen atom),96.1
N-H,CCC([NH])Br + [H] (hydrogen atom),103.7

**CCC(S)Br**

bond,radicals formed,enthalpy of homolysis (kcal/mol)
C-C,[CH3] (methyl radical) + [CH2]C(S)Br,88.5
C-C,[CH2]C (ethyl radical) + S[CH]Br,84.0
C-S,CC[CH]Br + [SH] (sulfanyl radical),72.0
C-Br,CC[CH]S + [Br] (bromine atom),63.8
C-H,[CH2]CC(S)Br + [H] (hydrogen atom),102.1
C-H,C[CH]C(S)Br + [H] (hydrogen atom),96.1
C-H,CC[C](S)Br + [H] (hydrogen atom),92.6
S-H,CCC([S])Br + [H] (hydrogen atom),87.2

**CCCC(Br)OC(C)=O**

bond,radicals formed,enthalpy of homolysis (kcal/mol)
C-C,[CH3] (methyl radical) + [CH2]CC(Br)OC(C)=O,90.1
C-C,[CH2]C (ethyl radical) + [CH2]C(Br)OC(C)=O,88.2
C-C,[CH2]CC + CC(=O)O[CH]Br,92.2
C-Br,CCC[CH]OC(C)=O + [Br] (bromine atom),69.5
C-O,CCC[CH]Br + CC([O])=O,87.9
C-O,CCCC([O])Br + C[C]=O (acetyl radical),96.9
C-C,CCCC(Br)O[C]=O + [CH3] (methyl radical),95.2
C-H,[CH2]CCC(Br)OC(C)=O + [H] (hydrogen atom),101.8
C-H,C[CH]CC(Br)OC(C)=O + [H] (hydrogen atom),99.2
C-H,CC[CH]C(Br)OC(C)=O + [H] (hydrogen atom),97.2
C-H,CCC[C](Br)OC(C)=O + [H] (hydrogen atom),99.7
C-H,[CH2]C(=O)OC(Br)CCC + [H] (hydrogen atom),98.5

**CCCCCBr**

bond,radicals formed,enthalpy of homolysis (kcal/mol)
C-C,[CH3] (methyl radical) + [CH2]CCCBr,89.3
C-C,[CH2]C (ethyl radical) + [CH2]CCBr,88.8
C-C,[CH2]CC + [CH2]CBr,87.1
C-C,[CH2]CCC + [CH2]Br,89.8
C-Br,[CH2]CCCC + [Br] (bromine atom),71.4
C-H,[CH2]CCCCBr + [H] (hydrogen atom),101.5
C-H,C[CH]CCCBr + [H] (hydrogen atom),98.5
C-H,CC[CH]CCBr + [H] (hydrogen atom),99.3
C-H,CCC[CH]CBr + [H] (hydrogen atom),95.9
C-H,CCCC[CH]Br + [H] (hydrogen atom),98.7

**CN(C)C(Br)CCC(F)(F)F**

bond,radicals formed,enthalpy of homolysis (kcal/mol)
C-N,[CH3] (methyl radical) + C[N]C(Br)CCC(F)(F)F,82.9
C-N,C[N]C + FC(F)(F)CC[CH]Br,85.6
C-Br,CN(C)[CH]CCC(F)(F)F + [Br] (bromine atom),69.8
C-C,CN(C)[CH]Br + [CH2]CC(F)(F)F,89.2
C-C,[CH2]CC(Br)N(C)C + F[C](F)F,101.2
C-F,CN(C)C(Br)CC[C](F)F + [F] (fluorine atom),127.7
C-H,[CH2]N(C)C(Br)CCC(F)(F)F + [H] (hydrogen atom),94.2
C-H,CN(C)[C](Br)CCC(F)(F)F + [H] (hydrogen atom),97.0
C-H,CN(C)C(Br)C[CH]C(F)(F)F + [H] (hydrogen atom),102.3